**Isomers (computed, isolated molecules, 298.15 K, from a machine-learned potential, ±0.2 kcal/mol)**

C12H16O

isomer	ΔH relative to the lowest isomer listed (kcal/mol)
CCC/C=C\c1ccc(OC)cc1	1.9
CCC/C=C/c1ccc(OC)cc1	0.0

C6H8FNO

isomer	ΔH relative to the lowest isomer listed (kcal/mol)
O=C1N[C@@H](F)[C@H]1C1CC1	0.8
O=C1N[C@@H](F)[C@@H]1C1CC1	0.0